# Heats of reaction (calculated, gas phase, 298.15 K, ±2 kJ/mol)

| reaction | ΔH (kJ/mol) | Gibbs energy of reaction (kJ/mol) |
| --- | --- | --- |
| CS(=O)(=O)C1C=CC1 + O (water) -> CS(=O)(=O)C1CCC1O | -77.4 | -26.2 |
| CS(=O)(=O)C1C=CC1 + Cl (hydrogen chloride) -> CS(=O)(=O)C1CC(Cl)C1 | -86.5 | -41.1 |
| CS(=O)(=O)C1C=CC1 + BrBr (bromine) -> CS(=O)(=O)C1CC(Br)C1Br | -143.1 | -95.4 |
| CS(=O)(=O)C1C=CC1 + Br (hydrogen bromide) -> CS(=O)(=O)C1CC(Br)C1 | -93.1 | -47.7 |
| CS(=O)(=O)C1C=CC1 + O (water) -> CS(=O)(=O)C1CC(O)C1 | -73.9 | -23.5 |
| CS(=O)(=O)C1C=CC1 + ClCl (chlorine) -> CS(=O)(=O)C1C=CC1Cl + Cl (hydrogen chloride) | -123.8 | -122.5 |
| CS(=O)(=O)C1C=CC1 + ClCl (chlorine) -> CS(=O)(=O)C1(Cl)C=CC1 + Cl (hydrogen chloride) | -116.8 | -113.9 |
| CS(=O)(=O)C1C=CC1 + Cl (hydrogen chloride) -> CS(=O)(=O)C1CCC1Cl | -88.8 | -43.6 |